# Bond dissociation enthalpies, computed (gas phase, 298.15 K, ±3 kJ/mol)

## FC(c1ccccc1)c1ccc(Cl)cc1

bond,radicals formed,bond dissociation enthalpy (kJ/mol)
C-H,FC(c1c[c]c(Cl)cc1)c1ccccc1 + [H],479.6
C-H,FC(c1[c]cc(Cl)cc1)c1ccccc1 + [H],473.1
C-H,FC(c1cc[c]cc1)c1ccc(Cl)cc1 + [H],473.0
C-H,FC(c1c[c]ccc1)c1ccc(Cl)cc1 + [H],472.1
C-H,FC(c1[c]cccc1)c1ccc(Cl)cc1 + [H],472.0
C-Cl,FC(c1cc[c]cc1)c1ccccc1 + [Cl],405.7
C-F,[F] + Clc1ccc([CH]c2ccccc2)cc1,397.5
C-C,F[CH]c1ccccc1 + Clc1cc[c]cc1,383.3
C-C,F[CH]c1ccc(Cl)cc1 + [c]1ccccc1,380.0
C-H,F[C](c1ccccc1)c1ccc(Cl)cc1 + [H],341.2

## FCC(c1ccccc1)c1ccc(F)cc1

bond,radicals formed,bond dissociation enthalpy (kJ/mol)
C-F,FCC(c1cc[c]cc1)c1ccccc1 + [F],530.1
C-H,FCC(c1c[c]c(F)cc1)c1ccccc1 + [H],481.3
C-H,FCC(c1cc[c]cc1)c1ccc(F)cc1 + [H],472.9
C-F,[F] + [CH2]C(c1ccccc1)c1ccc(F)cc1,472.5
C-H,FCC(c1c[c]ccc1)c1ccc(F)cc1 + [H],471.6
C-H,FCC(c1[c]cc(F)cc1)c1ccccc1 + [H],470.3
C-H,FCC(c1[c]cccc1)c1ccc(F)cc1 + [H],468.5
C-H,F[CH]C(c1ccccc1)c1ccc(F)cc1 + [H],416.9
C-C,FC[CH]c1ccccc1 + Fc1cc[c]cc1,382.8
C-C,FC[CH]c1ccc(F)cc1 + [c]1ccccc1,379.6
C-H,FC[C](c1ccccc1)c1ccc(F)cc1 + [H],353.9
C-C,[CH2]F + Fc1ccc([CH]c2ccccc2)cc1,307.5

## FCC(c1ccccc1)c1ccncc1

bond,radicals formed,bond dissociation enthalpy (kJ/mol)
C-H,FCC(c1cc[c]cc1)c1ccncc1 + [H],473.0
C-F,[F] + [CH2]C(c1ccccc1)c1ccncc1,472.5
C-H,FCC(c1[c]cncc1)c1ccccc1 + [H],472.4
C-H,FCC(c1c[c]ccc1)c1ccncc1 + [H],471.8
C-H,FCC(c1[c]cccc1)c1ccncc1 + [H],469.3
C-H,FCC(c1c[c]ncc1)c1ccccc1 + [H],448.6
C-H,F[CH]C(c1ccccc1)c1ccncc1 + [H],417.5
C-C,FC[CH]c1ccncc1 + [c]1ccccc1,384.4
C-C,FC[CH]c1ccccc1 + [c]1ccncc1,378.7
C-H,FC[C](c1ccccc1)c1ccncc1 + [H],356.0
C-C,[CH2]F + [CH](c1ccccc1)c1ccncc1,308.4

## FCCc1ccccc1

bond,radicals formed,bond dissociation enthalpy (kJ/mol)
C-F,[F] + [CH2]Cc1ccccc1,474.9
C-H,FCCc1cc[c]cc1 + [H],472.7
C-H,FCCc1c[c]ccc1 + [H],471.4
C-H,FCCc1[c]cccc1 + [H],471.4
C-C,[CH2]CF + [c]1ccccc1,433.4
C-H,F[CH]Cc1ccccc1 + [H],417.8
C-H,FC[CH]c1ccccc1 + [H],375.6
C-C,[CH2]F + [CH2]c1ccccc1,334.6

## N#CC(Cc1ccccc1)c1ccccc1

bond,radicals formed,bond dissociation enthalpy (kJ/mol)
C-H,N#CC(Cc1ccccc1)c1cc[c]cc1 + [H],473.0
C-H,N#CC(Cc1ccccc1)c1c[c]ccc1 + [H],472.5
C-H,N#CC(Cc1cc[c]cc1)c1ccccc1 + [H],472.3
C-H,N#CC(Cc1c[c]ccc1)c1ccccc1 + [H],471.6
C-H,N#CC(Cc1ccccc1)c1[c]cccc1 + [H],471.4
C-H,N#CC(Cc1[c]cccc1)c1ccccc1 + [H],470.9
C-C,[C]#N + [CH](Cc1ccccc1)c1ccccc1,455.8
C-C,[CH2]C(C#N)c1ccccc1 + [c]1ccccc1,442.5
C-C,N#C[CH]Cc1ccccc1 + [c]1ccccc1,399.5
C-H,N#CC([CH]c1ccccc1)c1ccccc1 + [H],380.1
C-H,N#C[C](Cc1ccccc1)c1ccccc1 + [H],344.2
C-C,N#C[CH]c1ccccc1 + [CH2]c1ccccc1,252.4

## N#CC(OC(F)(F)F)c1ccccc1

bond,radicals formed,bond dissociation enthalpy (kJ/mol)
C-F,N#CC(O[C](F)F)c1ccccc1 + [F],533.7
C-H,N#CC(OC(F)(F)F)c1[c]cccc1 + [H],475.3
C-H,N#CC(OC(F)(F)F)c1c[c]ccc1 + [H],474.1
C-H,N#CC(OC(F)(F)F)c1cc[c]cc1 + [H],473.8
C-O,N#CC([O])c1ccccc1 + F[C](F)F,431.6
C-C,[C]#N + FC(F)(F)O[CH]c1ccccc1,419.3
C-C,N#C[CH]OC(F)(F)F + [c]1ccccc1,393.3
C-H,N#C[C](OC(F)(F)F)c1ccccc1 + [H],341.0
C-O,N#C[CH]c1ccccc1 + [O]C(F)(F)F,306.7

## N#CC(c1ccccc1)c1ccc(F)cc1

bond,radicals formed,bond dissociation enthalpy (kJ/mol)
C-F,N#CC(c1cc[c]cc1)c1ccccc1 + [F],529.4
C-H,N#CC(c1c[c]c(F)cc1)c1ccccc1 + [H],483.3
C-H,N#CC(c1cc[c]cc1)c1ccc(F)cc1 + [H],473.6
C-H,N#CC(c1[c]cc(F)cc1)c1ccccc1 + [H],473.4
C-H,N#CC(c1c[c]ccc1)c1ccc(F)cc1 + [H],472.5
C-H,N#CC(c1[c]cccc1)c1ccc(F)cc1 + [H],471.9
C-C,[C]#N + Fc1ccc([CH]c2ccccc2)cc1,421.4
C-C,N#C[CH]c1ccccc1 + Fc1cc[c]cc1,349.3
C-C,N#C[CH]c1ccc(F)cc1 + [c]1ccccc1,347.2
C-H,N#C[C](c1ccccc1)c1ccc(F)cc1 + [H],320.2

## N#CCC(CCO)c1ccccc1

bond,radicals formed,bond dissociation enthalpy (kJ/mol)
C-C,[C]#N + [CH2]C(CCO)c1ccccc1,508.1
C-H,N#CCC(CCO)c1cc[c]cc1 + [H],472.5
C-H,N#CCC(CCO)c1[c]cccc1 + [H],471.6
C-H,N#CCC(CCO)c1c[c]ccc1 + [H],471.1
O-H,N#CCC(CC[O])c1ccccc1 + [H],440.1
C-C,N#CC[CH]CCO + [c]1ccccc1,425.6
C-H,N#CCC([CH]CO)c1ccccc1 + [H],416.1
C-H,N#CCC(C[CH]O)c1ccccc1 + [H],399.3
C-O,[CH2]CC(CC#N)c1ccccc1 + [OH],397.2
C-H,N#C[CH]C(CCO)c1ccccc1 + [H],388.1
C-H,N#CC[C](CCO)c1ccccc1 + [H],370.0
C-C,[CH2]C(CC#N)c1ccccc1 + [CH2]O,366.9
C-C,N#CC[CH]c1ccccc1 + [CH2]CO,332.5
C-C,[CH2]C#N + OCC[CH]c1ccccc1,299.1